Isomers (computed, gas phase, 298.15 K, ±1.2 kJ/mol)

C11H16BrCl2N3O5S2:

isomer                                                                           relative enthalpy (kJ/mol)
N#C[C@@]1(S(=O)(=O)C2CC2)C[C@@H](Br)[C@@H](Cl)[C@H](Cl)O[C@@](N)(S(N)(=O)=O)C1   20
N#C[C@@]1(S(=O)(=O)C2CC2)C[C@@H](Br)[C@@H](Cl)[C@H](Cl)O[C@](N)(S(N)(=O)=O)C1    2
N#C[C@@]1(S(=O)(=O)C2CC2)C[C@H](Br)[C@H](Cl)[C@@H](Cl)O[C@](N)(S(N)(=O)=O)C1     2
N#C[C@@]1(S(=O)(=O)C2CC2)C[C@@H](Br)[C@@H](Cl)[C@@H](Cl)O[C@@](N)(S(N)(=O)=O)C1  0

C12H22:

isomer                            relative enthalpy (kJ/mol)
CC(C)(C)[C@@H]1CC[C@H](C2CC2)C1   0
CC(C)(C)[C@@H]1CC[C@@H](C2CC2)C1  0